Geometry and vibrations, calculated (isolated molecules, Å, at the energy minimum)

OCNc1csnn1, C3H5N3OS

Harmonic vibrations (cm^-1): 65, 122, 223, 278, 350, 495, 512, 525, 613, 624, 693, 702, 752, 825, 902, 975, 1026, 1068, 1102, 1192, 1238, 1265, 1384, 1411, 1430, 1484, 1508, 1584, 3078, 3148, 3267, 3604, 3793
Zero-point energy: 59.0 kcal/mol
Entropy at 298.15 K (vibrations below 60 cm^-1 counted as 60): 357.9 J/(mol K)
Rotational constants (GHz): 4.978, 1.091, 0.946

13
OCNc1csnn1 C3H5N3OS
C -0.1683 1.7242 0.2519
H -1.0778 -2.4119 1.0318
N -0.6593 0.4324 0.6765
N 0.5142 -0.4861 -1.1703
H -0.6297 0.2961 1.6736
H -0.6214 2.4711 0.8960
S 0.2121 -2.9109 -0.9947
C -0.4995 -1.9967 0.2257
H 1.6169 1.3677 -0.3466
H -0.4956 1.8813 -0.7745
N 0.8147 -1.5825 -1.7909
O 1.2245 1.8878 0.3620
C -0.2308 -0.6725 -0.0403

CC(=O)N[C@H]1CCC[C@H](C)N1, C8H16N2O

Harmonic vibrations (cm^-1): 32, 54, 80, 92, 161, 200, 227, 279, 300, 364, 385, 406, 466, 492, 509, 519, 612, 632, 673, 790, 818, 863, 889, 904, 950, 981, 1001, 1005, 1037, 1054, 1059, 1088, 1111, 1148, 1179, 1184, 1219, 1240, 1264, 1301, 1342, 1361, 1367, 1371, 1390, 1394, 1406, 1414, 1422, 1479, 1479, 1487, 1489, 1495, 1502, 1512, 1517, 1544, 1744, 3022, 3033, 3035, 3036, 3040, 3048, 3056, 3083, 3090, 3100, 3107, 3122, 3134, 3157, 3500, 3629
Zero-point energy: 152.2 kcal/mol
Entropy at 298.15 K (vibrations below 60 cm^-1 counted as 60): 445.8 J/(mol K)
Rotational constants (GHz): 2.266, 0.594, 0.560

27
CC(=O)N[C@H]1CCC[C@H](C)N1 C8H16N2O
H 1.0558 1.6646 -2.2419
H -0.5459 -1.0407 0.2506
H 1.4945 -1.9674 -2.8783
H -1.8307 1.1273 4.0989
H -1.2390 -0.3490 -2.2030
C 0.6713 0.6509 -2.3710
H 1.8655 -2.4061 -1.2109
C -1.0960 -0.1656 2.5824
N -0.1335 0.2919 1.7380
H 0.2062 -2.0463 -1.6793
C -0.9497 0.9272 -0.4955
C 1.2458 -1.7629 -1.8368
C -0.1137 -0.0384 0.3304
H 0.4702 1.0410 2.0311
C -1.0395 0.3881 3.9857
H -1.3584 1.3575 -2.5707
O -1.9498 -0.9639 2.2360
N 1.2800 0.0382 -0.0903
H -1.9880 0.8508 -0.1728
H -0.0845 0.8542 4.2186
H 2.5563 -0.0873 -1.6981
H -1.2340 -0.4202 4.6844
H -0.5978 1.9409 -0.2851
H 1.8171 -0.6008 0.4848
C -0.8025 0.6278 -1.9817
C 1.5015 -0.2929 -1.5053
H 0.7988 0.3812 -3.4204

CC(=O)N[C@H]1CCC[C@@H](C)N1, C8H16N2O

Harmonic vibrations (cm^-1): 34, 52, 82, 92, 160, 218, 246, 254, 293, 314, 393, 422, 462, 477, 507, 521, 556, 621, 673, 813, 826, 864, 905, 918, 954, 998, 1000, 1004, 1019, 1060, 1072, 1116, 1137, 1161, 1180, 1186, 1223, 1250, 1263, 1296, 1342, 1355, 1357, 1372, 1384, 1394, 1407, 1417, 1427, 1474, 1479, 1485, 1488, 1494, 1502, 1506, 1511, 1543, 1745, 2930, 3006, 3028, 3031, 3035, 3038, 3056, 3083, 3088, 3102, 3109, 3123, 3135, 3157, 3493, 3633
Zero-point energy: 152.0 kcal/mol
Entropy at 298.15 K (vibrations below 60 cm^-1 counted as 60): 446.7 J/(mol K)
Rotational constants (GHz): 2.280, 0.579, 0.506

27
CC(=O)N[C@H]1CCC[C@@H](C)N1 C8H16N2O
H -0.2672 -3.4576 -0.7982
N 1.1388 1.2202 -0.6261
H 1.7860 3.9843 -1.6934
N 0.4384 -0.9549 -0.1658
H 1.0227 -3.5072 0.4084
C -1.2196 0.8202 -0.0357
H -1.4321 0.7185 -1.1029
C 1.5862 2.4463 -0.2441
H -2.0864 -1.7486 -0.6173
C -2.1378 -0.0946 0.7640
H -0.1500 -1.7316 1.7145
H 3.2489 3.6504 -0.7759
H -0.6110 -4.0022 0.8521
H -3.1819 0.1447 0.5614
H -2.4473 -2.2208 1.0438
C -0.0362 -3.2960 0.2543
H -1.9752 0.0736 1.8324
C 0.2356 0.4420 0.1916
H 1.2401 0.9312 -1.5838
C -1.8426 -1.5513 0.4300
O 1.3461 2.9188 0.8537
H -1.3540 1.8651 0.2432
H 1.4186 -1.1771 -0.0289
H 2.7519 2.5497 -2.0808
H 0.4977 0.6574 1.2341
C 2.4010 3.1897 -1.2742
C -0.3708 -1.8700 0.6436

ON/C=C(\n1cccn1)C(F)(F)F, C6H6F3N3O

Harmonic vibrations (cm^-1): 27, 66, 101, 141, 160, 182, 214, 315, 322, 360, 370, 388, 434, 523, 554, 617, 639, 667, 712, 731, 760, 812, 855, 900, 909, 929, 945, 995, 1066, 1082, 1128, 1153, 1188, 1232, 1263, 1292, 1323, 1344, 1410, 1416, 1443, 1454, 1502, 1567, 1740, 3244, 3258, 3280, 3301, 3503, 3819
Zero-point energy: 82.4 kcal/mol
Entropy at 298.15 K (vibrations below 60 cm^-1 counted as 60): 444.1 J/(mol K)
Rotational constants (GHz): 0.832, 0.817, 0.448

19
ON/C=C(\n1cccn1)C(F)(F)F C6H6F3N3O
C 1.6108 -0.5333 -0.3136
C 0.3493 -1.5635 1.5245
F -0.7296 -2.3477 1.3902
N -0.6572 0.2219 0.1614
C -1.9239 1.5264 -0.9435
C -1.7342 0.4415 0.9611
N 1.9123 0.3678 -1.3055
C -2.5777 1.2817 0.2749
F 0.2190 -0.9525 2.7180
H -3.5227 1.6651 0.6118
O 2.8874 -0.1528 -2.1920
C 0.4728 -0.5896 0.4003
H 2.4075 -1.2176 -0.0717
H -1.8162 -0.0046 1.9338
N -0.7634 0.8862 -1.0140
H -2.2380 2.1395 -1.7700
F 1.4138 -2.3578 1.6118
H 3.5899 0.5010 -2.1563
H 1.1001 0.6883 -1.8211

CC(=O)C[P@H]CC(=O)O, C5H9O3P

Harmonic vibrations (cm^-1): 53, 89, 137, 148, 156, 168, 188, 274, 399, 449, 524, 556, 572, 677, 695, 711, 778, 786, 842, 873, 892, 913, 971, 992, 1050, 1132, 1147, 1201, 1233, 1286, 1295, 1401, 1413, 1460, 1467, 1478, 1486, 1738, 1825, 2423, 3043, 3069, 3073, 3114, 3136, 3136, 3170, 3523
Zero-point energy: 87.4 kcal/mol
Entropy at 298.15 K (vibrations below 60 cm^-1 counted as 60): 414.6 J/(mol K)
Rotational constants (GHz): 2.313, 0.960, 0.768

18
CC(=O)C[P@H]CC(=O)O C5H9O3P
O -2.6124 -1.0468 2.0949
C -2.1206 -0.6532 1.0720
O -2.3194 0.6025 0.6447
H 2.5603 0.1787 -1.5090
C 1.9611 1.0863 -1.5905
C 0.8322 0.4522 0.6263
C 0.7026 0.9275 -0.7934
H -1.5007 -2.5529 0.3678
H 0.1006 0.9550 1.2557
O -0.3964 1.1301 -1.2845
H 1.7284 1.2947 -2.6294
H -1.3259 -1.2775 -0.8455
H 0.4262 -1.5082 2.0414
P 0.5764 -1.4004 0.6432
H 1.8367 0.6325 1.0070
C -1.2227 -1.5122 0.2134
H 2.5504 1.9014 -1.1691
H -1.7769 0.7901 -0.1451

NC(=O)c1nnc(F)c(B(O)O)n1, C4H4BFN4O3

Harmonic vibrations (cm^-1): 45, 58, 89, 112, 132, 208, 295, 300, 324, 335, 372, 411, 453, 542, 547, 571, 589, 623, 627, 685, 686, 700, 765, 782, 845, 935, 1022, 1062, 1101, 1125, 1164, 1239, 1319, 1369, 1435, 1455, 1491, 1560, 1595, 1609, 1788, 3601, 3746, 3767, 3854
Zero-point energy: 67.7 kcal/mol
Entropy at 298.15 K (vibrations below 60 cm^-1 counted as 60): 447.7 J/(mol K)
Rotational constants (GHz): 1.383, 0.558, 0.397

17
NC(=O)c1nnc(F)c(B(O)O)n1 C4H4BFN4O3
H -0.8222 1.6038 1.9953
F 0.8118 -2.7186 1.3389
O -0.7362 1.0964 2.8119
H -0.0967 1.6489 -4.1039
C -0.2137 1.3066 -2.1094
N 0.0540 0.9653 -3.3865
C 0.0591 -0.5061 1.0470
O -0.0371 -1.0469 3.5350
O -0.6357 2.3838 -1.7493
N 0.7795 -1.9402 -0.7410
C 0.0613 0.1996 -1.1121
N -0.1856 0.4659 0.1755
H -0.2680 -0.7104 4.4039
N 0.5253 -0.9453 -1.5926
H 0.4076 0.0511 -3.6016
C 0.5507 -1.7156 0.5272
B -0.2540 -0.1382 2.5617